Calculated conformers of CSc1cccc(/C=C\CC2CC2)c1 (isolated molecules, atoms numbered as in the SMILES, hydrogens last, from a machine-learned potential, ±0.004 eV)

| conformer | shape | ΔE (eV) |
| --- | --- | --- |
| 1 | C1-S2-C3-C4 -179°; C6-C7-C8-C9 140°; C8-C9-C10-C11 109°; C9-C10-C11-C12 84° | 0.000 |
| 2 | C1-S2-C3-C4 -180°; C6-C7-C8-C9 39°; C8-C9-C10-C11 138°; C9-C10-C11-C12 152° | 0.022 |
| 3 | C1-S2-C3-C4 0°; C6-C7-C8-C9 46°; C8-C9-C10-C11 122°; C9-C10-C11-C12 -152° | 0.034 |
| 4 | C1-S2-C3-C4 -177°; C6-C7-C8-C9 133°; C8-C9-C10-C11 129°; C9-C10-C11-C12 -83° | 0.036 |